# Reaction energies (calculated, gas phase, 298.15 K, machine-learned potential, ±3 kJ/mol)

reaction: type | reaction enthalpy (kJ/mol) | ΔG (kJ/mol) | log10 K
Nc1cccc(F)c1O + chlorine, ClCl ⇌ Nc1c(Cl)ccc(F)c1O + hydrogen chloride, Cl: chlorination of the aromatic ring | -124.7 | -122.2 | 21.4
Nc1cccc(N)c1Cl + chlorine, ClCl ⇌ Nc1ccc(Cl)c(N)c1Cl + hydrogen chloride, Cl: chlorination of the aromatic ring | -124.8 | -124.1 | 21.7
Nc1cccc(NO)c1 + nitric acid, O[N+](=O)[O-] ⇌ Nc1cccc(NO)c1[N+](=O)[O-] + water, O: nitration of the aromatic ring with nitric acid | -128.9 | -120.1 | 21.0
Nc1cccc(Oc2cccs2)c1 + nitric acid, O[N+](=O)[O-] ⇌ Nc1cccc(Oc2ccc([N+](=O)[O-])s2)c1 + water, O: nitration of the aromatic ring with nitric acid | -114.6 | -107.9 | 18.9
Nc1cccc2cc3c(CO)nnc(Cl)c3nc12 + nitric acid, O[N+](=O)[O-] ⇌ Nc1c([N+](=O)[O-])ccc2cc3c(CO)nnc(Cl)c3nc12 + water, O: nitration of the aromatic ring with nitric acid | -134.9 | -127.0 | 22.3
Nc1ccccc1C(=O)OC=NO + hydrogen, [H][H] ⇌ Nc1ccccc1C(=O)OCNO: hydrogenation of the C=N bond | -75.5 | -37.6 | 6.6